## Conformers, computed (gas phase, atoms numbered as in the SMILES, hydrogens last, machine-learned potential, ±0.004 eV)

### NS(=O)(=O)[C@H]1CC[C@@H](NS(=O)(=O)[C@@H]2CCC[C@@H](C(F)F)CC2)CC1

conformer: shape | relative energy (eV)
1: H25-N1-S2-O3 -4°; N1-S2-C5-C6 175°; C7-C8-N9-S10 -154°; C8-N9-S10-O11 -141°; N9-S10-C13-C14 62°; S2 on C5 equatorial; N9 on C8 axial | 0.000
2: H25-N1-S2-O3 -3°; N1-S2-C5-C6 -63°; C7-C8-N9-S10 -168°; C8-N9-S10-O11 12°; N9-S10-C13-C14 -60°; S2 on C5 equatorial; N9 on C8 axial | 0.024
3: H25-N1-S2-O3 -4°; N1-S2-C5-C6 174°; C7-C8-N9-S10 -87°; C8-N9-S10-O11 19°; N9-S10-C13-C14 -64°; S2 on C5 equatorial; N9 on C8 axial | 0.082
4: H25-N1-S2-O3 -1°; N1-S2-C5-C6 -64°; C7-C8-N9-S10 -157°; C8-N9-S10-O11 -139°; N9-S10-C13-C14 -59°; S2 on C5 equatorial; N9 on C8 axial | 0.106
5: H25-N1-S2-O3 -5°; N1-S2-C5-C6 175°; C7-C8-N9-S10 179°; C8-N9-S10-O11 175°; N9-S10-C13-C14 50°; S2 on C5 equatorial; N9 on C8 axial | 0.138

### NS(=O)(=O)[C@H]1CC[C@@H](NS(=O)(=O)[C@@H]2CCC[C@H](C(F)F)CC2)CC1

1: H25-N1-S2-O3 -6°; N1-S2-C5-C6 -63°; C7-C8-N9-S10 -81°; C8-N9-S10-O11 139°; N9-S10-C13-C14 -177°; S2 on C5 equatorial; N9 on C8 axial | 0.000
2: H25-N1-S2-O3 -4°; N1-S2-C5-C6 62°; C7-C8-N9-S10 -156°; C8-N9-S10-O11 0°; N9-S10-C13-C14 62°; S2 on C5 equatorial; N9 on C8 axial | 0.010
3: H25-N1-S2-O3 -128°; N1-S2-C5-C6 174°; C7-C8-N9-S10 -82°; C8-N9-S10-O11 141°; N9-S10-C13-C14 -176°; S2 on C5 equatorial; N9 on C8 axial | 0.013
4: H25-N1-S2-O3 -6°; N1-S2-C5-C6 -64°; C7-C8-N9-S10 -170°; C8-N9-S10-O11 141°; N9-S10-C13-C14 -57°; S2 on C5 equatorial; N9 on C8 axial | 0.086
5: H25-N1-S2-O3 -5°; N1-S2-C5-C6 -63°; C7-C8-N9-S10 -83°; C8-N9-S10-O11 132°; N9-S10-C13-C14 -173°; S2 on C5 equatorial; N9 on C8 axial | 0.131

### NS(=O)(=O)[C@H]1CC[C@H](NS(=O)(=O)[C@@H]2CCC[C@H](C(F)F)CC2)CC1

1: H25-N1-S2-O3 4°; N1-S2-C5-C6 61°; C7-C8-N9-S10 83°; C8-N9-S10-O11 -152°; N9-S10-C13-C14 -169°; S2 on C5 equatorial; N9 on C8 equatorial | 0.000
2: H25-N1-S2-O3 -130°; N1-S2-C5-C6 61°; C7-C8-N9-S10 152°; C8-N9-S10-O11 152°; N9-S10-C13-C14 -68°; S2 on C5 equatorial; N9 on C8 equatorial | 0.050
3: H25-N1-S2-O3 129°; N1-S2-C5-C6 174°; C7-C8-N9-S10 -58°; C8-N9-S10-O11 -147°; N9-S10-C13-C14 -172°; S2 on C5 equatorial; N9 on C8 equatorial | 0.059
4: H25-N1-S2-O3 -4°; N1-S2-C5-C6 62°; C7-C8-N9-S10 152°; C8-N9-S10-O11 20°; N9-S10-C13-C14 -63°; S2 on C5 equatorial; N9 on C8 equatorial | 0.122
5: H25-N1-S2-O3 -6°; N1-S2-C5-C6 62°; C7-C8-N9-S10 151°; C8-N9-S10-O11 24°; N9-S10-C13-C14 58°; S2 on C5 equatorial; N9 on C8 equatorial | 0.173

### COc1ccc(CCCCCO)cc1

1: C1-O2-C3-C4 180°; C5-C6-C7-C8 98°; C6-C7-C8-C9 -59°; C7-C8-C9-C10 -68°; C8-C9-C10-C11 169° | 0.000
2: C1-O2-C3-C4 1°; C5-C6-C7-C8 108°; C6-C7-C8-C9 -63°; C7-C8-C9-C10 -178°; C8-C9-C10-C11 -178° | 0.001
3: C1-O2-C3-C4 0°; C5-C6-C7-C8 71°; C6-C7-C8-C9 62°; C7-C8-C9-C10 -180°; C8-C9-C10-C11 179° | 0.009
4: C1-O2-C3-C4 180°; C5-C6-C7-C8 104°; C6-C7-C8-C9 -62°; C7-C8-C9-C10 -180°; C8-C9-C10-C11 -180° | 0.011
5: C1-O2-C3-C4 1°; C5-C6-C7-C8 102°; C6-C7-C8-C9 179°; C7-C8-C9-C10 -179°; C8-C9-C10-C11 178° | 0.012

### C=CCC(=O)Cc1cccs1

1: C1-C2-C3-C4 117°; C2-C3-C4-O5 109°; C3-C4-C6-C7 -53°; C4-C6-C7-C8 113° | 0.000
2: C1-C2-C3-C4 112°; C2-C3-C4-O5 104°; C3-C4-C6-C7 -64°; C4-C6-C7-C8 -64° | 0.001
3: C1-C2-C3-C4 128°; C2-C3-C4-O5 14°; C3-C4-C6-C7 72°; C4-C6-C7-C8 60° | 0.020
4: C1-C2-C3-C4 128°; C2-C3-C4-O5 22°; C3-C4-C6-C7 73°; C4-C6-C7-C8 59° | 0.020

### CN(C)/C=C\OCc1ccc(C(F)(F)F)cc1

1: C1-N2-C4-C5 161°; C4-C5-O6-C7 -163°; C5-O6-C7-C8 69°; O6-C7-C8-C9 33°; C10-C11-C12-F13 -29° | 0.000
2: C1-N2-C4-C5 -159°; C4-C5-O6-C7 157°; C5-O6-C7-C8 -69°; O6-C7-C8-C9 135°; C10-C11-C12-F13 -153° | 0.002
3: C1-N2-C4-C5 116°; C4-C5-O6-C7 4°; C5-O6-C7-C8 71°; O6-C7-C8-C9 24°; C10-C11-C12-F13 19° | 0.019
4: C1-N2-C4-C5 68°; C4-C5-O6-C7 42°; C5-O6-C7-C8 54°; O6-C7-C8-C9 55°; C10-C11-C12-F13 -33° | 0.037